Heats of reaction, computed (isolated molecules, 298.15 K, ±3 kJ/mol)

reaction                                                                           type                                                 ΔH (kJ/mol)  Gibbs energy of reaction (kJ/mol)  log10 K
CSc1cnc(SC)cn1 + OO ⇌ CSc1cnc(S(C)=O)cn1 + O                                       oxidation of the sulfur atom with hydrogen peroxide  -203         -198                               34.6
CSc1cnc(SC)cn1 + ClCl ⇌ CSc1cnc(SC)c(Cl)n1 + Cl                                    chlorination of the aromatic ring                    -128         -126                               22.1
O=[N+]([O-])c1coc(Cl)n1 + 3 [H][H] ⇌ Nc1coc(Cl)n1 + 2 O                            reduction of the nitro group with hydrogen           -488         -474                               83.1
O=[N+]([O-])c1coc(Cl)n1 + O[N+](=O)[O-] ⇌ O=[N+]([O-])c1nc(Cl)oc1[N+](=O)[O-] + O  nitration of the aromatic ring with nitric acid      -51          -46                                8.0